# Conformers of N#Cc1ccc(C2=C[C@H]2CC(=O)O)cc1 (computed, gas phase, atoms numbered as in the SMILES, hydrogens last, from a machine-learned potential, ±0.1 kcal/mol)

{"conformer": "1", "shape": "C5-C6-C7-C8 176°; C8-C9-C10-C11 151°; C9-C10-C11-O12 -5°; C10-C11-O13-H22 179°", "relative_energy_kcal_per_mol": 0.00}
{"conformer": "2", "shape": "C5-C6-C7-C8 -3°; C8-C9-C10-C11 -84°; C9-C10-C11-O12 -1°; C10-C11-O13-H22 -180°", "relative_energy_kcal_per_mol": 1.82}
{"conformer": "3", "shape": "C5-C6-C7-C8 -175°; C8-C9-C10-C11 34°; C9-C10-C11-O12 -93°; C10-C11-O13-H22 -176°", "relative_energy_kcal_per_mol": 1.84}